Molecules in contact (computed, isolated molecules, best geometry found, against the relaxed molecules far apart, ±0.1 kcal/mol)

pair: interaction energy (kcal/mol), closest contact
C#C with O=C=O: -2.1, H···O 3.25 Å
CC=C=CC=O with F: -9.8, O···H 1.68 Å
C=C(O)CBr with c1cnc[nH]1: -11.5, H···N 1.81 Å